Conformers, calculated (gas phase, atoms numbered as in the SMILES, hydrogens last, from a machine-learned potential, ±0.004 eV):

COc1ccc(CC#CC=O)cc1

| conformer | shape | energy above the lowest (eV) |
| --- | --- | --- |
| 1 | C1-O2-C3-C4 1°; C5-C6-C7-C8 -109° | 0.000 |
| 2 | C1-O2-C3-C4 0°; C5-C6-C7-C8 -88° | 0.004 |
| 3 | C1-O2-C3-C4 179°; C5-C6-C7-C8 -100° | 0.006 |
| 4 | C1-O2-C3-C4 179°; C5-C6-C7-C8 -86° | 0.007 |

COc1ccc(CC#CS)cc1

| conformer | shape | energy above the lowest (eV) |
| --- | --- | --- |
| 1 | C1-O2-C3-C4 -180°; C5-C6-C7-C8 -91° | 0.000 |
| 2 | C1-O2-C3-C4 1°; C5-C6-C7-C8 -86° | 0.001 |
| 3 | C1-O2-C3-C4 -180°; C5-C6-C7-C8 93° | 0.003 |
| 4 | C1-O2-C3-C4 -1°; C5-C6-C7-C8 87° | 0.004 |
| 5 | C1-O2-C3-C4 -1°; C5-C6-C7-C8 89° | 0.004 |

COc1ccc(CC#Cc2ccc(Cl)cc2)cc1

| conformer | shape | energy above the lowest (eV) |
| --- | --- | --- |
| 1 | C1-O2-C3-C4 180°; C5-C6-C7-C8 -70° | 0.000 |
| 2 | C1-O2-C3-C4 -1°; C5-C6-C7-C8 -56° | 0.001 |
| 3 | C1-O2-C3-C4 1°; C5-C6-C7-C8 -89° | 0.005 |
| 4 | C1-O2-C3-C4 -1°; C5-C6-C7-C8 83° | 0.010 |
| 5 | C1-O2-C3-C4 -179°; C5-C6-C7-C8 -95° | 0.011 |

COc1ccc(CC#Cc2ccco2)cc1

| conformer | shape | energy above the lowest (eV) |
| --- | --- | --- |
| 1 | C1-O2-C3-C4 1°; C5-C6-C7-C8 -108° | 0.000 |
| 2 | C1-O2-C3-C4 179°; C5-C6-C7-C8 -79° | 0.004 |
| 3 | C1-O2-C3-C4 180°; C5-C6-C7-C8 -111° | 0.005 |
| 4 | C1-O2-C3-C4 -179°; C5-C6-C7-C8 -91° | 0.005 |
| 5 | C1-O2-C3-C4 -180°; C5-C6-C7-C8 95° | 0.005 |

CP(C)C#CCN

| conformer | shape | energy above the lowest (eV) |
| --- | --- | --- |
| 1 | C5-C6-N7-H16 58° | 0.000 |
| 2 | C5-C6-N7-H16 57° | 0.063 |
| 3 | C5-C6-N7-H16 -59° | 0.073 |

CP(C)C#CCOC(F)(F)F

| conformer | shape | energy above the lowest (eV) |
| --- | --- | --- |
| 1 | C5-C6-O7-C8 -179°; C6-O7-C8-F9 -60° | 0.000 |
| 2 | C5-C6-O7-C8 90°; C6-O7-C8-F9 -177° | 0.008 |
| 3 | C5-C6-O7-C8 86°; C6-O7-C8-F9 180° | 0.009 |